Calculated effects of one substituent (gas phase, 298.15 K, ±2 kJ/mol)

Bond dissociation enthalpy

substituent                molecule                product                          bond dissociation enthalpy (kJ/mol)
trifluoromethyl            NCCCC(F)(F)F            NCC[CH]C(F)(F)F + [H]            426.5
4-(trifluoromethyl)phenyl  NCCCc1ccc(C(F)(F)F)cc1  NCC[CH]c1ccc(C(F)(F)F)cc1 + [H]  370.8
oxiranyl                   NCCCC1CO1               NCC[CH]C1CO1 + [H]               409.7
4-methoxyphenyl            COc1ccc(CCCN)cc1        COc1ccc([CH]CCN)cc1 + [H]        365.5
carboxy                    NCCCC(=O)O              NCC[CH]C(=O)O + [H]              395.1
nitro                      NCCC[N+](=O)[O-]        NCC[CH][N+](=O)[O-] + [H]        406.9
2-oxopropyl                CC(=O)CCCCN             CC(=O)C[CH]CCN + [H]             411.6
formyl                     NCCCC=O                 NCC[CH]C=O + [H]                 379.9
methylsulfonyl             CS(=O)(=O)CCCN          CS(=O)(=O)[CH]CCN + [H]          418.5
methylthio                 CSCCCN                  CS[CH]CCN + [H]                  385.1
dimethylphosphino          CP(C)CCCN               CP(C)[CH]CCN + [H]               398.5
4-chlorophenyl             NCCCc1ccc(Cl)cc1        NCC[CH]c1ccc(Cl)cc1 + [H]        368.4
fluoro                     NCCCF                   NCC[CH]F + [H]                   417.4
propargyl                  C#CCCCCN                C#CC[CH]CCN + [H]                416.7
phenoxy                    NCCCOc1ccccc1           NCC[CH]Oc1ccccc1 + [H]           402.3
methoxymethyl              COCCCCN                 COC[CH]CCN + [H]                 414.6
cyclopropyl                NCCCC1CC1               NCC[CH]C1CC1 + [H]               403.1
tert-butyl                 CC(C)(C)CCCN            CC(C)(C)[CH]CCN + [H]            414.5
aminomethyl                NCCCCN                  NC[CH]CCN + [H]                  412.2
propynyl                   CC#CCCCN                CC#C[CH]CCN + [H]                368.7

Deprotonation enthalpy

substituent    molecule                product                    deprotonation enthalpy (kJ/mol)
hydroxymethyl  CC(CCCO)C(=O)OO         C[C-](CCCO)C(=O)OO         1458.2
dimethylamino  CC(CCN(C)C)C(=O)OO      C[C-](CCN(C)C)C(=O)OO      1504.8
chloro         CC(CCCl)C(=O)OO         C[C-](CCCl)C(=O)OO         1474.8
benzyl         CC(CCCc1ccccc1)C(=O)OO  C[C-](CCCc1ccccc1)C(=O)OO  1493.5
fluoro         CC(CCF)C(=O)OO          C[C-](CCF)C(=O)OO          1483.8
methyl         CCCC(C)C(=O)OO          CCC[C-](C)C(=O)OO          1507.0
H              CCC(C)C(=O)OO           CC[C-](C)C(=O)OO           1511.2
carboxy        CC(CCC(=O)O)C(=O)OO     C[C-](CCC(=O)O)C(=O)OO     1444.8

Proton affinity

substituent    molecule                    product                         proton affinity (kJ/mol)
H              CC(=O)OCCOc1ccccc1          CC(=O)[OH+]CCOc1ccccc1          773.9
methoxymethyl  COCC(COc1ccccc1)OC(C)=O     COCC(COc1ccccc1)[OH+]C(C)=O     811.9
methylthio     CSC(COc1ccccc1)OC(C)=O      CSC(COc1ccccc1)[OH+]C(C)=O      777.5
bromo          CC(=O)OC(Br)COc1ccccc1      CC(=O)[OH+]C(Br)COc1ccccc1      758.1
methyl         CC(=O)OC(C)COc1ccccc1       CC(=O)[OH+]C(C)COc1ccccc1       796.3
isopropyl      CC(=O)OC(COc1ccccc1)C(C)C   CC(=O)[OH+]C(COc1ccccc1)C(C)C   802.2
acetyl         CC(=O)OC(COc1ccccc1)C(C)=O  CC(=O)[OH+]C(COc1ccccc1)C(C)=O  802.1